Conformers (calculated, isolated molecules, atoms numbered as in the SMILES, hydrogens last, ±0.004 eV):

NCc1c[nH]c(CO)n1

| conformer | shape | ΔE (eV) |
| --- | --- | --- |
| 1 | H10-N1-C2-C3 -56°; N1-C2-C3-C4 -116°; N5-C6-C7-O8 35°; C6-C7-O8-H18 69° | 0.000 |
| 2 | H10-N1-C2-C3 -55°; N1-C2-C3-C4 -120°; N5-C6-C7-O8 -3°; C6-C7-O8-H18 177° | 0.004 |
| 3 | H10-N1-C2-C3 -174°; N1-C2-C3-C4 19°; N5-C6-C7-O8 -36°; C6-C7-O8-H18 -68° | 0.023 |
| 4 | H10-N1-C2-C3 -51°; N1-C2-C3-C4 -119°; N5-C6-C7-O8 36°; C6-C7-O8-H18 69° | 0.027 |
| 5 | H10-N1-C2-C3 51°; N1-C2-C3-C4 118°; N5-C6-C7-O8 -2°; C6-C7-O8-H18 179° | 0.039 |

18
NCc1c[nH]c(CO)n1 conformer 1, 0.000 eV
N 1.397 -1.031 -2.607
C 0.880 0.298 -2.276
C 0.145 0.377 -0.978
C -1.170 0.668 -0.742
N -1.333 0.566 0.622
C -0.132 0.213 1.144
C 0.071 0.052 2.614
O -1.081 -0.486 3.250
N 0.783 0.085 0.213
H 1.992 -1.339 -1.848
H 0.627 -1.687 -2.637
H 0.227 0.629 -3.084
H 1.728 0.983 -2.250
H -1.980 0.922 -1.401
H -2.178 0.685 1.151
H 0.234 1.021 3.082
H 0.961 -0.556 2.776
H -1.173 -1.399 2.970

18
NCc1c[nH]c(CO)n1 conformer 2, 0.004 eV
N -0.594 -0.290 3.140
C -0.900 -1.179 2.019
C -0.605 -0.607 0.670
C -1.449 -0.381 -0.381
N -0.668 0.175 -1.370
C 0.590 0.262 -0.881
C 1.713 0.826 -1.682
O 1.198 1.131 -2.971
N 0.674 -0.198 0.344
H 0.377 -0.011 3.065
H -1.131 0.563 3.040
H -1.953 -1.458 2.070
H -0.321 -2.092 2.156
H -2.500 -0.563 -0.513
H -0.939 0.467 -2.292
H 2.519 0.093 -1.738
H 2.096 1.722 -1.189
H 1.892 1.541 -3.487

18
NCc1c[nH]c(CO)n1 conformer 3, 0.023 eV
N 1.638 2.089 -1.789
C 0.597 2.136 -0.763
C 0.357 0.771 -0.211
C 1.173 -0.324 -0.276
N 0.499 -1.319 0.397
C -0.677 -0.795 0.823
C -1.660 -1.591 1.614
O -1.708 -2.947 1.192
N -0.802 0.463 0.470
H 1.871 3.024 -2.091
H 1.290 1.597 -2.603
H -0.361 2.537 -1.108
H 0.946 2.794 0.035
H 2.136 -0.470 -0.727
H 0.781 -2.275 0.516
H -2.630 -1.098 1.548
H -1.369 -1.625 2.663
H -2.082 -2.968 0.309

18
NCc1c[nH]c(CO)n1 conformer 4, 0.027 eV
N -2.809 -0.207 1.010
C -1.957 0.986 1.006
C -0.579 0.612 0.585
C 0.600 0.722 1.264
N 1.561 0.214 0.420
C 0.931 -0.189 -0.712
C 1.677 -0.761 -1.870
O 2.781 -1.551 -1.451
N -0.361 0.033 -0.650
H -2.711 -0.666 0.113
H -3.780 0.063 1.095
H -2.324 1.770 0.335
H -1.924 1.401 2.013
H 0.832 1.091 2.246
H 2.542 0.106 0.602
H 2.105 0.037 -2.475
H 0.976 -1.317 -2.492
H 2.437 -2.345 -1.038

NCc1c[nH]c(N)n1

| conformer | shape | ΔE (eV) |
| --- | --- | --- |
| 1 | H9-N1-C2-C3 58°; N1-C2-C3-C4 -119°; N5-C6-N7-H15 -179° | 0.000 |
| 2 | H9-N1-C2-C3 -51°; N1-C2-C3-C4 -118°; N5-C6-N7-H15 57° | 0.036 |
| 3 | H9-N1-C2-C3 167°; N1-C2-C3-C4 120°; N5-C6-N7-H15 179° | 0.041 |

16
NCc1c[nH]c(N)n1 conformer 1, 0.000 eV
N -0.614 0.940 -2.555
C -1.311 0.898 -1.269
C -0.587 0.154 -0.197
C -0.971 -0.948 0.503
N 0.081 -1.227 1.365
C 1.036 -0.292 1.130
N 2.268 -0.331 1.774
N 0.677 0.563 0.209
H -0.456 -0.008 -2.875
H 0.307 1.332 -2.403
H -1.470 1.928 -0.949
H -2.294 0.453 -1.418
H -1.871 -1.535 0.489
H 0.190 -2.044 1.935
H 2.825 0.456 1.480
H 2.189 -0.339 2.780

16
NCc1c[nH]c(N)n1 conformer 2, 0.036 eV
N 2.514 -0.455 0.673
C 1.414 -1.355 0.317
C 0.154 -0.578 0.179
C -1.006 -0.675 0.882
N -1.840 0.301 0.356
C -1.141 0.928 -0.623
N -1.719 1.921 -1.409
N 0.063 0.439 -0.761
H 2.516 0.317 0.017
H 3.399 -0.932 0.565
H 1.592 -1.895 -0.620
H 1.293 -2.096 1.107
H -1.306 -1.308 1.696
H -2.812 0.435 0.560
H -2.080 2.692 -0.867
H -1.040 2.261 -2.072

16
NCc1c[nH]c(N)n1 conformer 3, 0.041 eV
N -1.516 2.051 0.778
C -1.703 0.987 -0.211
C -0.599 -0.003 -0.094
C -0.650 -1.330 0.194
N 0.668 -1.765 0.173
C 1.433 -0.682 -0.115
N 2.822 -0.755 -0.137
N 0.716 0.396 -0.294
H -2.129 2.828 0.571
H -0.567 2.397 0.693
H -2.653 0.487 -0.019
H -1.727 1.361 -1.241
H -1.470 -1.993 0.402
H 1.008 -2.663 0.459
H 3.200 0.145 -0.390
H 3.169 -1.460 -0.771